# Conformers, calculated (isolated molecules, atoms numbered as in the SMILES, hydrogens last, ±0.4 kJ/mol)

## CN(C)[C@H]1CCSC[C@H]1C#C[C@@H]1CC[C@]2(CO)CCC[C@@H](N)C[C@H]12

conformer	shape	energy above the lowest (kJ/mol)
1	C1-N2-C4-C5 -62°; C14-C15-C16-O17 -57°; C15-C16-O17-H46 -71°; C20-C21-N22-H54 179°; N2 on C4 equatorial; C10 on C9 axial	0.00
2	C1-N2-C4-C5 81°; C14-C15-C16-O17 -57°; C15-C16-O17-H46 -72°; C20-C21-N22-H54 180°; N2 on C4 equatorial; C10 on C9 axial	0.86
3	C1-N2-C4-C5 80°; C14-C15-C16-O17 -70°; C15-C16-O17-H46 68°; C20-C21-N22-H54 -172°; N2 on C4 equatorial; C10 on C9 axial	2.49
4	C1-N2-C4-C5 81°; C14-C15-C16-O17 -62°; C15-C16-O17-H46 64°; C20-C21-N22-H54 -64°; N2 on C4 equatorial; C10 on C9 axial	5.71
5	C1-N2-C4-C5 -166°; C14-C15-C16-O17 -60°; C15-C16-O17-H46 177°; C20-C21-N22-H54 -63°; N2 on C4 equatorial; C10 on C9 axial	6.94

## COc1ccc(C[C@H](O)[C@H](O)C(C)(C)C)cc1

conformer	shape	energy above the lowest (kJ/mol)
1	C1-O2-C3-C4 0°; C5-C6-C7-C8 -80°; C6-C7-C8-O9 -51°; C7-C8-O9-H26 45°; C7-C8-C10-O11 63°; hydrogen bond O11-H···O9 2.16 Å	0.00
2	C1-O2-C3-C4 179°; C5-C6-C7-C8 -78°; C6-C7-C8-O9 -58°; C7-C8-O9-H26 48°; C7-C8-C10-O11 -61°	4.64
3	C1-O2-C3-C4 1°; C5-C6-C7-C8 -78°; C6-C7-C8-O9 -59°; C7-C8-O9-H26 48°; C7-C8-C10-O11 -62°	5.20
4	C1-O2-C3-C4 0°; C5-C6-C7-C8 -71°; C6-C7-C8-O9 61°; C7-C8-O9-H26 -89°; C7-C8-C10-O11 67°; hydrogen bond O9-H···O11 2.23 Å	9.61

## COc1ccc(C[C@H](O)[C@@H](O)C(C)(C)C)cc1

conformer	shape	energy above the lowest (kJ/mol)
1	C1-O2-C3-C4 180°; C5-C6-C7-C8 -80°; C6-C7-C8-O9 -55°; C7-C8-O9-H26 43°; C7-C8-C10-O11 70°; hydrogen bond O11-H···O9 2.11 Å	0.00
2	C1-O2-C3-C4 -1°; C5-C6-C7-C8 -82°; C6-C7-C8-O9 -55°; C7-C8-O9-H26 44°; C7-C8-C10-O11 71°; hydrogen bond O11-H···O9 2.09 Å	0.71
3	C1-O2-C3-C4 1°; C5-C6-C7-C8 -102°; C6-C7-C8-O9 -173°; C7-C8-O9-H26 39°; C7-C8-C10-O11 70°; hydrogen bond O11-H···O9 2.10 Å	4.84
4	C1-O2-C3-C4 179°; C5-C6-C7-C8 -104°; C6-C7-C8-O9 -171°; C7-C8-O9-H26 -83°; C7-C8-C10-O11 75°; hydrogen bond O9-H···O11 2.09 Å	4.87
5	C1-O2-C3-C4 0°; C5-C6-C7-C8 -82°; C6-C7-C8-O9 -54°; C7-C8-O9-H26 58°; C7-C8-C10-O11 176°; hydrogen bond O11-H···O9 2.04 Å	8.00

## C=C[C@H](C=O)S/C=C/NC(C)=O

conformer	shape	energy above the lowest (kJ/mol)
1	C1-C2-C3-C4 -130°; C2-C3-C4-O5 136°; C2-C3-S6-C7 179°; C3-S6-C7-C8 -119°; C7-C8-N9-C10 -180°	0.00
2	C1-C2-C3-C4 -18°; C2-C3-C4-O5 137°; C2-C3-S6-C7 -169°; C3-S6-C7-C8 119°; C7-C8-N9-C10 178°	2.24
3	C1-C2-C3-C4 -132°; C2-C3-C4-O5 -21°; C2-C3-S6-C7 59°; C3-S6-C7-C8 -112°; C7-C8-N9-C10 -178°	2.94
4	C1-C2-C3-C4 -133°; C2-C3-C4-O5 -9°; C2-C3-S6-C7 -69°; C3-S6-C7-C8 -119°; C7-C8-N9-C10 -178°	5.14
5	C1-C2-C3-C4 -135°; C2-C3-C4-O5 -8°; C2-C3-S6-C7 -69°; C3-S6-C7-C8 -117°; C7-C8-N9-C10 -177°	5.17

## C=C[C@H](C=O)S/C=C\NC(C)=O

conformer	shape	energy above the lowest (kJ/mol)
1	C1-C2-C3-C4 30°; C2-C3-C4-O5 -129°; C2-C3-S6-C7 46°; C3-S6-C7-C8 96°; C7-C8-N9-C10 -180°; hydrogen bond N9-H···O5 2.06 Å	0.00
2	C1-C2-C3-C4 -130°; C2-C3-C4-O5 -14°; C2-C3-S6-C7 61°; C3-S6-C7-C8 -97°; C7-C8-N9-C10 178°	0.60
3	C1-C2-C3-C4 -110°; C2-C3-C4-O5 -105°; C2-C3-S6-C7 -169°; C3-S6-C7-C8 -101°; C7-C8-N9-C10 178°; hydrogen bond N9-H···O5 2.18 Å	2.33
4	C1-C2-C3-C4 -125°; C2-C3-C4-O5 137°; C2-C3-S6-C7 -176°; C3-S6-C7-C8 114°; C7-C8-N9-C10 180°	4.79
5	C1-C2-C3-C4 33°; C2-C3-C4-O5 -123°; C2-C3-S6-C7 -171°; C3-S6-C7-C8 113°; C7-C8-N9-C10 -180°	12.67

## Brc1nncn1C#C[C@]12CCCCN[C@H]1c1ccccc1CCC2

conformer	shape	energy above the lowest (kJ/mol)
1	differs in other angles	0.00
2	differs in other angles	3.73
3	differs in other angles	5.21
4	differs in other angles	5.86
5	differs in other angles	14.72